Vibrations, computed (isolated molecules, harmonic)

**COC(=O)/C=C/c1cccc(NC(C)=O)c1, C12H13NO3**

Vibrational wavenumbers, cm⁻¹: 21, 32, 40, 53, 64, 84, 100, 140, 154, 209, 216, 258, 281, 283, 332, 342, 381, 449, 514, 522, 539, 581, 586, 631, 676, 690, 734, 742, 799, 799, 882, 908, 923, 946, 968, 985, 993, 1014, 1014, 1036, 1057, 1057, 1119, 1182, 1186, 1192, 1211, 1228, 1263, 1275, 1302, 1340, 1349, 1371, 1407, 1472, 1478, 1481, 1496, 1500, 1508, 1512, 1574, 1639, 1656, 1693, 1760, 1776, 3057, 3064, 3136, 3145, 3158, 3163, 3169, 3178, 3187, 3206, 3208, 3259, 3644
Zero-point energy: 145.2 kcal/mol
Entropy at 298.15 K (vibrations below 60 cm^-1 counted as 60): 543.8 J/(mol K)
Rotational constants (GHz): 0.800, 0.242, 0.186

**COC(=O)/C=C\c1cccc(NC(C)=O)c1, C12H13NO3**

Vibrational wavenumbers, cm⁻¹: 18, 32, 39, 47, 73, 83, 133, 156, 164, 195, 198, 256, 295, 337, 356, 374, 377, 467, 527, 538, 548, 574, 608, 626, 680, 694, 739, 757, 805, 811, 847, 894, 930, 936, 949, 1002, 1007, 1014, 1020, 1036, 1047, 1058, 1117, 1184, 1186, 1194, 1214, 1233, 1263, 1269, 1304, 1354, 1362, 1405, 1451, 1467, 1480, 1486, 1496, 1498, 1508, 1524, 1577, 1632, 1654, 1673, 1760, 1765, 3054, 3064, 3130, 3138, 3145, 3165, 3180, 3180, 3195, 3200, 3223, 3257, 3632
Zero-point energy: 145.6 kcal/mol
Entropy at 298.15 K (vibrations below 60 cm^-1 counted as 60): 536.3 J/(mol K)
Rotational constants (GHz): 0.810, 0.267, 0.201

**COC(=O)/C=C/c1cccc(P(C)C)c1, C12H15O2P**

Vibrational wavenumbers, cm⁻¹: 20, 29, 60, 70, 86, 115, 139, 153, 198, 204, 210, 222, 241, 260, 276, 288, 329, 356, 411, 443, 514, 547, 594, 680, 696, 703, 724, 741, 755, 807, 828, 879, 883, 887, 920, 925, 941, 960, 968, 1001, 1014, 1015, 1054, 1101, 1137, 1186, 1192, 1208, 1224, 1237, 1303, 1317, 1328, 1334, 1342, 1355, 1438, 1465, 1467, 1476, 1478, 1480, 1496, 1508, 1517, 1618, 1635, 1692, 1777, 3028, 3031, 3065, 3115, 3116, 3129, 3131, 3147, 3158, 3162, 3178, 3180, 3188, 3202, 3208
Zero-point energy: 152.2 kcal/mol
Entropy at 298.15 K (vibrations below 60 cm^-1 counted as 60): 543.8 J/(mol K)
Rotational constants (GHz): 1.188, 0.195, 0.175

**COC(=O)/C=C\c1cccc(P(C)C)c1, C12H15O2P**

Vibrational wavenumbers, cm⁻¹: 8, 29, 36, 69, 95, 136, 150, 165, 196, 206, 209, 220, 258, 270, 297, 341, 366, 376, 400, 456, 531, 538, 609, 680, 696, 703, 722, 733, 771, 810, 832, 847, 856, 891, 922, 941, 960, 964, 972, 1000, 1016, 1020, 1042, 1109, 1133, 1186, 1192, 1208, 1214, 1232, 1285, 1317, 1328, 1332, 1358, 1449, 1465, 1466, 1470, 1478, 1481, 1484, 1496, 1508, 1513, 1612, 1635, 1674, 1766, 3027, 3029, 3064, 3115, 3115, 3127, 3128, 3134, 3145, 3171, 3178, 3180, 3195, 3200, 3246
Zero-point energy: 152.7 kcal/mol
Entropy at 298.15 K (vibrations below 60 cm^-1 counted as 60): 535.4 J/(mol K)
Rotational constants (GHz): 0.720, 0.340, 0.247

**COC(=O)/C=C\c1cccc(SC)c1, C11H12O2S**

Vibrational wavenumbers, cm⁻¹: 16, 30, 52, 80, 126, 154, 164, 172, 203, 234, 255, 301, 345, 368, 378, 417, 451, 530, 542, 611, 687, 694, 732, 748, 772, 803, 845, 865, 910, 933, 961, 972, 990, 996, 1014, 1019, 1042, 1116, 1131, 1186, 1191, 1210, 1215, 1232, 1288, 1330, 1352, 1370, 1456, 1468, 1476, 1483, 1490, 1496, 1508, 1514, 1613, 1633, 1673, 1766, 3049, 3064, 3136, 3142, 3144, 3151, 3177, 3180, 3183, 3194, 3202, 3272
Zero-point energy: 129.4 kcal/mol
Entropy at 298.15 K (vibrations below 60 cm^-1 counted as 60): 499.2 J/(mol K)
Rotational constants (GHz): 0.907, 0.372, 0.266

**COC(=O)c1cccc(/C=C\OC(C)=O)c1, C12H12O4**

Vibrational wavenumbers, cm⁻¹: 15, 26, 42, 55, 74, 106, 125, 134, 160, 188, 212, 214, 264, 346, 358, 409, 417, 445, 484, 521, 581, 604, 638, 682, 700, 710, 757, 793, 803, 833, 889, 941, 955, 961, 973, 1001, 1002, 1017, 1037, 1071, 1096, 1117, 1142, 1186, 1190, 1213, 1230, 1247, 1270, 1314, 1327, 1347, 1409, 1432, 1471, 1478, 1485, 1486, 1496, 1508, 1517, 1627, 1653, 1711, 1776, 1826, 3066, 3067, 3141, 3148, 3175, 3179, 3180, 3186, 3199, 3225, 3236, 3259
Zero-point energy: 137.5 kcal/mol
Entropy at 298.15 K (vibrations below 60 cm^-1 counted as 60): 534.7 J/(mol K)
Rotational constants (GHz): 0.756, 0.303, 0.217